## Geometry (computed, gas phase, Å, at the energy minimum)

25
C7H15NOS
H -1.427 -0.867 0.807
S -3.804 -0.193 0.634
N -0.791 -0.113 1.004
C -2.851 1.146 1.395
C 2.689 -0.594 -0.422
C -1.331 1.084 1.309
H 1.294 0.874 -2.262
C 1.179 -0.390 -0.514
H 0.888 -1.246 1.442
H -0.533 -1.449 -1.338
H -3.554 0.141 -0.636
H 3.126 -0.664 -1.418
C 0.549 -1.567 -1.254
C 0.639 -0.320 0.919
H 0.752 -2.508 -0.739
O -0.684 2.090 1.546
H 1.304 1.766 -0.731
C 0.878 0.910 -1.254
H 1.108 0.509 1.448
H 2.928 -1.513 0.115
H -3.162 2.108 1.002
H -3.117 1.127 2.452
H -0.196 1.073 -1.340
H 3.163 0.239 0.098
H 0.950 -1.643 -2.265

Structure: CC(C)(C)CNC(=O)CS